**Conformers, calculated (isolated molecules, atoms numbered as in the SMILES, hydrogens last, ±0.004 eV)**

**C(#C[C@@H]1CO1)CC1CC1**

conformer,shape,energy above the lowest (eV)
1,C1-C6-C7-C8 -36°,0.000
2,C1-C6-C7-C8 37°,0.010
3,C1-C6-C7-C8 -155°,0.019
4,C1-C6-C7-C8 -155°,0.021
5,C1-C6-C7-C8 -84°,0.022

**O=C(OCOC(=O)[C@@H]1[C@H](O)CC[C@H]1Br)c1ccc2[nH]ccc2c1**

conformer,shape,energy above the lowest (eV)
1,O1-C2-O3-C4 8°; C2-O3-C4-O5 80°; O3-C4-O5-C6 77°; C4-O5-C6-O7 10°; O5-C6-C8-C9 -139°; hydrogen bond O10-H···O7 1.97 Å,0.000
2,O1-C2-O3-C4 3°; C2-O3-C4-O5 82°; O3-C4-O5-C6 177°; C4-O5-C6-O7 -2°; O5-C6-C8-C9 161°; hydrogen bond O10-H···O7 2.09 Å,0.069
3,O1-C2-O3-C4 3°; C2-O3-C4-O5 79°; O3-C4-O5-C6 -169°; C4-O5-C6-O7 -5°; O5-C6-C8-C9 168°; hydrogen bond O10-H···O7 2.05 Å,0.073
4,O1-C2-O3-C4 -22°; C2-O3-C4-O5 -122°; O3-C4-O5-C6 70°; C4-O5-C6-O7 8°; O5-C6-C8-C9 -131°; hydrogen bond O10-H···O7 2.14 Å,0.123
5,O1-C2-O3-C4 2°; C2-O3-C4-O5 -177°; O3-C4-O5-C6 -80°; C4-O5-C6-O7 -4°; O5-C6-C8-C9 -169°; hydrogen bond O10-H···O7 2.07 Å,0.131

**O=C(OCOC(=O)[C@H]1[C@H](Br)CC[C@@H]1O)c1ccc2[nH]ccc2c1**

conformer,shape,energy above the lowest (eV)
1,O1-C2-O3-C4 3°; C2-O3-C4-O5 79°; O3-C4-O5-C6 84°; C4-O5-C6-O7 5°; O5-C6-C8-C9 -170°,0.000
2,O1-C2-O3-C4 4°; C2-O3-C4-O5 79°; O3-C4-O5-C6 79°; C4-O5-C6-O7 4°; O5-C6-C8-C9 28°,0.013
3,O1-C2-O3-C4 0°; C2-O3-C4-O5 -70°; O3-C4-O5-C6 128°; C4-O5-C6-O7 18°; O5-C6-C8-C9 44°,0.017
4,O1-C2-O3-C4 -2°; C2-O3-C4-O5 -77°; O3-C4-O5-C6 167°; C4-O5-C6-O7 5°; O5-C6-C8-C9 35°,0.037
5,O1-C2-O3-C4 -5°; C2-O3-C4-O5 -84°; O3-C4-O5-C6 -78°; C4-O5-C6-O7 -2°; O5-C6-C8-C9 84°,0.047

**CN(C#Cc1nc(Cl)ns1)C(=O)Nc1cnncc1Cl**

conformer,shape,energy above the lowest (eV)
1,C1-N2-C11-O12 0°; N2-C11-N13-C14 180°; C11-N13-C14-C15 0°,0.000
2,C1-N2-C11-O12 1°; N2-C11-N13-C14 -177°; C11-N13-C14-C15 122°,0.227
3,C1-N2-C11-O12 179°; N2-C11-N13-C14 179°; C11-N13-C14-C15 -1°,0.241
4,C1-N2-C11-O12 -4°; N2-C11-N13-C14 -35°; C11-N13-C14-C15 -17°,0.258